Geometry of O=C(N[C@@H]1C[C@H]2C[C@H]21)[C@@H]1CCCN1, C10H16N2O, calculated (gas phase, Å, at the energy minimum)

Rotational constants (GHz): 2.424, 0.370, 0.361

29
O=C(N[C@@H]1C[C@H]2C[C@H]21)[C@@H]1CCCN1
O -1.0007 1.4787 -0.1683
C 0.0695 0.9539 0.1000
N 0.7110 0.1500 -0.7774
C 0.1236 -0.1734 -2.0569
C -1.0786 -1.1597 -1.9575
C -0.2510 -2.2156 -2.6874
C 0.1703 -1.6667 -4.0136
C 0.9225 -1.2407 -2.7915
C 0.7468 1.1248 1.4523
C 0.3890 -0.0578 2.3940
C -0.7128 0.5197 3.2781
C -0.2537 1.9671 3.4201
N 0.2646 2.3455 2.0997
H 1.5829 -0.2723 -0.5135
H -0.0681 0.7480 -2.6067
H -2.0013 -0.8534 -2.4478
H -1.2820 -1.3993 -0.9172
H -0.2325 -3.2739 -2.4800
H 0.6992 -2.3524 -4.6588
H -0.4668 -0.9537 -4.5230
H 1.9831 -1.4166 -2.6832
H 1.8274 1.1692 1.2958
H 0.0874 -0.9491 1.8453
H 1.2584 -0.3147 2.9998
H -0.8111 -0.0048 4.2273
H -1.6703 0.4868 2.7571
H -1.0434 2.6529 3.7202
H 0.5480 2.0340 4.1595
H -0.5114 2.6736 1.5334